Computed enthalpies of isomers of C12H13N5O5S2 (isolated molecules, 298.15 K, ±1.4 kJ/mol)

| isomer | ΔH relative to the lowest isomer listed (kJ/mol) |
| --- | --- |
| O=[N+]([O-])[C@H]1NCCC[C@@H]1Oc1ccccc1S(=O)(=O)c1nnns1 | 0 |
| O=[N+]([O-])[C@H]1NCCC[C@H]1Oc1ccccc1S(=O)(=O)c1nnns1 | 4 |